Bond lengths and angles, computed (isolated molecules, atoms numbered as in the SMILES, hydrogens last):

CC(C)c1conc1OC(=O)[C@H]1CCCC[C@@H]1NN

bond: length (Å)
C1-C2: 1.529
C2-C3: 1.523
C2-C4: 1.497
C4:C5: 1.356
C5:O6: 1.347
O6:N7: 1.383
N7:C8: 1.303
C8-O9: 1.368
O9-C10: 1.379
C10=O11: 1.198
C10-C12: 1.498
C12-C13: 1.528
C13-C14: 1.523
C14-C15: 1.524
C15-C16: 1.524
C16-C17: 1.522
C17-N18: 1.458
N18-N19: 1.430
C8:C4: 1.424
C17-C12: 1.549

angle: value (degrees)
C1-C2-C3: 110.7
C1-C2-C4: 110.9
C3-C2-C4: 111.2
C2-C4-C5: 130.0
C2-C4-C8: 129.0
C5-C4-C8: 101.0
C4-C5-O6: 111.5
C5-O6-N7: 108.7
O6-N7-C8: 104.7
N7-C8-O9: 116.9
N7-C8-C4: 114.0
O9-C8-C4: 128.9
C8-O9-C10: 116.6
O9-C10-O11: 122.3

CC(C)c1cscc1NN

bond: length (Å)
C1-C2: 1.532
C2-C3: 1.523
C2-C4: 1.505
C4:C5: 1.366
C5:S6: 1.710
S6:C7: 1.716
C7:C8: 1.369
C8-N9: 1.398
N9-N10: 1.413
C8:C4: 1.437

angle: value (degrees)
C1-C2-C3: 110.0
C1-C2-C4: 110.7
C3-C2-C4: 112.5
C2-C4-C5: 126.0
C2-C4-C8: 122.9
C5-C4-C8: 111.0
C4-C5-S6: 112.8
C5-S6-C7: 91.8
S6-C7-C8: 111.4
C7-C8-N9: 125.4
C7-C8-C4: 112.9
N9-C8-C4: 121.6
C8-N9-N10: 117.7

CC(C)c1n[nH]c(S(=O)(=O)CSCO)c1NO

bond: length (Å)
C1-C2: 1.524
C2-C3: 1.530
C2-C4: 1.496
C4:N5: 1.335
N5:N6: 1.338
N6:C7: 1.346
C7-S8: 1.738
S8=O9: 1.430
S8=O10: 1.435
S8-C11: 1.785
C11-S12: 1.787
S12-C13: 1.837
C13-O14: 1.391
C7:C15: 1.385
C15-N16: 1.409
N16-O17: 1.457
C15:C4: 1.412

angle: value (degrees)
C1-C2-C3: 111.0
C1-C2-C4: 111.6
C3-C2-C4: 110.0
C2-C4-N5: 122.1
C2-C4-C15: 127.4
N5-C4-C15: 110.4
C4-N5-N6: 105.6
N5-N6-C7: 112.6
N6-C7-S8: 122.9
N6-C7-C15: 106.5
S8-C7-C15: 130.5
C7-S8-O9: 107.2
C7-S8-O10: 107.0
C7-S8-C11: 103.6

CC(C)c1n[nH]nc1F

bond: length (Å)
C1-C2: 1.528
C2-C3: 1.528
C2-C4: 1.493
C4:N5: 1.334
N5:N6: 1.324
N6:N7: 1.326
N7:C8: 1.316
C8-F9: 1.321
C8:C4: 1.402

angle: value (degrees)
C1-C2-C3: 110.9
C1-C2-C4: 110.8
C3-C2-C4: 110.8
C2-C4-N5: 123.6
C2-C4-C8: 130.3
N5-C4-C8: 106.1
C4-N5-N6: 104.1
N5-N6-N7: 116.7
N6-N7-C8: 101.6
N7-C8-F9: 121.0
N7-C8-C4: 111.5
F9-C8-C4: 127.5

CC(C)c1n[nH]nc1[N+](=O)[O-]

bond: length (Å)
C1-C2: 1.530
C2-C3: 1.523
C2-C4: 1.497
C4:N5: 1.334
N5:N6: 1.327
N6:N7: 1.310
N7:C8: 1.327
C8-N9: 1.442
N9=O10: 1.227
N9-O11: 1.216
C8:C4: 1.408

angle: value (degrees)
C1-C2-C3: 111.0
C1-C2-C4: 109.9
C3-C2-C4: 111.3
C2-C4-N5: 122.4
C2-C4-C8: 131.6
N5-C4-C8: 106.0
C4-N5-N6: 104.1
N5-N6-N7: 117.2
N6-N7-C8: 101.8
N7-C8-N9: 120.1
N7-C8-C4: 111.0
N9-C8-C4: 129.0
C8-N9-O10: 115.9
C8-N9-O11: 118.4

CC(C)c1nc(B(O)OC(F)(F)F)ns1

bond: length (Å)
C1-C2: 1.530
C2-C3: 1.523
C2-C4: 1.498
C4:N5: 1.310
N5:C6: 1.375
C6-B7: 1.567
B7-O8: 1.343
B7-O9: 1.376
O9-C10: 1.347
C10-F11: 1.330
C10-F12: 1.330
C10-F13: 1.323
C6:N14: 1.319
N14:S15: 1.643
S15:C4: 1.717

angle: value (degrees)
C1-C2-C3: 111.3
C1-C2-C4: 109.2
C3-C2-C4: 112.1
C2-C4-N5: 124.3
C2-C4-S15: 125.0
N5-C4-S15: 110.7
C4-N5-C6: 109.7
N5-C6-B7: 117.2
N5-C6-N14: 118.5
B7-C6-N14: 124.3
C6-B7-O8: 119.8
C6-B7-O9: 118.5
O8-B7-O9: 121.8
B7-O9-C10: 123.0